Conformers, calculated (gas phase, atoms numbered as in the SMILES, hydrogens last, machine-learned potential, ±0.1 kcal/mol)

**CCO[C@H]1[C@@H](CO)CCC[C@@H]1SC1CCCCCCC1**

{"conformer": "1", "shape": "C1-C2-O3-C4 177°; C2-O3-C4-C5 157°; C4-C5-C6-O7 68°; C5-C6-O7-H30 -37°; C10-C11-S12-C13 162°; hydrogen bond O7-H···O3 1.96 Å", "energy_above_the_lowest_kcal_per_mol": 0.00}
{"conformer": "2", "shape": "C1-C2-O3-C4 179°; C2-O3-C4-C5 102°; C4-C5-C6-O7 -70°; C5-C6-O7-H30 49°; C10-C11-S12-C13 146°; O3 on C4 equatorial; C6 on C5 axial; S12 on C11 equatorial; hydrogen bond O7-H···O3 1.94 Å", "energy_above_the_lowest_kcal_per_mol": 0.24}
{"conformer": "3", "shape": "C1-C2-O3-C4 -178°; C2-O3-C4-C5 109°; C4-C5-C6-O7 -71°; C5-C6-O7-H30 48°; C10-C11-S12-C13 117°; O3 on C4 equatorial; C6 on C5 axial; S12 on C11 equatorial; hydrogen bond O7-H···O3 1.93 Å", "energy_above_the_lowest_kcal_per_mol": 0.32}
{"conformer": "4", "shape": "C1-C2-O3-C4 -75°; C2-O3-C4-C5 119°; C4-C5-C6-O7 -171°; C5-C6-O7-H30 -67°; C10-C11-S12-C13 151°; O3 on C4 equatorial; C6 on C5 axial; S12 on C11 equatorial", "energy_above_the_lowest_kcal_per_mol": 1.57}
{"conformer": "5", "shape": "C1-C2-O3-C4 -180°; C2-O3-C4-C5 117°; C4-C5-C6-O7 42°; C5-C6-O7-H30 -75°; C10-C11-S12-C13 -39°; O3 on C4 equatorial; C6 on C5 axial; S12 on C11 equatorial; hydrogen bond O7-H···O3 2.24 Å", "energy_above_the_lowest_kcal_per_mol": 3.61}

**CCO[C@H]1[C@H](NOC(=O)OC)[C@H](NC)c2ncnnc2[C@H]1CO**

{"conformer": "1", "shape": "C1-C2-O3-C4 83°; C2-O3-C4-C5 90°; C4-C5-N6-O7 -85°; C5-N6-O7-C8 126°; N6-O7-C8-O9 1°; hydrogen bond O23-H···N19 2.07 Å", "energy_above_the_lowest_kcal_per_mol": 0.00}
{"conformer": "2", "shape": "C1-C2-O3-C4 71°; C2-O3-C4-C5 126°; C4-C5-N6-O7 172°; C5-N6-O7-C8 -105°; N6-O7-C8-O9 -2°; hydrogen bond N6-H···O9 2.03 Å", "energy_above_the_lowest_kcal_per_mol": 0.55}
{"conformer": "3", "shape": "C1-C2-O3-C4 -179°; C2-O3-C4-C5 108°; C4-C5-N6-O7 77°; C5-N6-O7-C8 83°; N6-O7-C8-O9 3°", "energy_above_the_lowest_kcal_per_mol": 1.25}
{"conformer": "4", "shape": "C1-C2-O3-C4 170°; C2-O3-C4-C5 73°; C4-C5-N6-O7 -81°; C5-N6-O7-C8 -156°; N6-O7-C8-O9 8°; hydrogen bond O23-H···N19 2.09 Å", "energy_above_the_lowest_kcal_per_mol": 1.43}
{"conformer": "5", "shape": "C1-C2-O3-C4 -70°; C2-O3-C4-C5 109°; C4-C5-N6-O7 -83°; C5-N6-O7-C8 -134°; N6-O7-C8-O9 1°; hydrogen bond N6-H···O9 1.99 Å; hydrogen bond O23-H···O3 1.96 Å", "energy_above_the_lowest_kcal_per_mol": 2.87}

**CCO[C@H]1[C@@H](NOC(=O)OC)[C@H](NC)c2ncnnc2[C@@H]1CO**

{"conformer": "1", "shape": "C1-C2-O3-C4 -178°; C2-O3-C4-C5 157°; C4-C5-N6-O7 -69°; C5-N6-O7-C8 -91°; N6-O7-C8-O9 9°", "energy_above_the_lowest_kcal_per_mol": 0.00}
{"conformer": "2", "shape": "C1-C2-O3-C4 -169°; C2-O3-C4-C5 110°; C4-C5-N6-O7 75°; C5-N6-O7-C8 137°; N6-O7-C8-O9 -4°; hydrogen bond N6-H···O9 2.08 Å; hydrogen bond O23-H···N19 2.05 Å", "energy_above_the_lowest_kcal_per_mol": 0.42}
{"conformer": "3", "shape": "C1-C2-O3-C4 -172°; C2-O3-C4-C5 152°; C4-C5-N6-O7 -64°; C5-N6-O7-C8 119°; N6-O7-C8-O9 -3°; hydrogen bond N6-H···O9 2.05 Å", "energy_above_the_lowest_kcal_per_mol": 0.55}
{"conformer": "4", "shape": "C1-C2-O3-C4 179°; C2-O3-C4-C5 79°; C4-C5-N6-O7 -163°; C5-N6-O7-C8 85°; N6-O7-C8-O9 4°; hydrogen bond O23-H···N19 2.05 Å", "energy_above_the_lowest_kcal_per_mol": 1.02}
{"conformer": "5", "shape": "C1-C2-O3-C4 72°; C2-O3-C4-C5 142°; C4-C5-N6-O7 80°; C5-N6-O7-C8 -112°; N6-O7-C8-O9 -1°", "energy_above_the_lowest_kcal_per_mol": 1.68}

**CCO[C@H]1[C@H](Cl)[C@H](P(C)C)C[C@]1(C=O)C(=O)OC**

{"conformer": "1", "shape": "C1-C2-O3-C4 -70°; C2-O3-C4-C5 110°; C5-C7-P8-C9 164°; C11-C12-C13-O14 -5°; C11-C12-C15-O16 -164°", "energy_above_the_lowest_kcal_per_mol": 0.00}
{"conformer": "2", "shape": "C1-C2-O3-C4 180°; C2-O3-C4-C5 114°; C5-C7-P8-C9 94°; C11-C12-C13-O14 11°; C11-C12-C15-O16 11°", "energy_above_the_lowest_kcal_per_mol": 0.09}
{"conformer": "3", "shape": "C1-C2-O3-C4 82°; C2-O3-C4-C5 94°; C5-C7-P8-C9 162°; C11-C12-C13-O14 -6°; C11-C12-C15-O16 12°", "energy_above_the_lowest_kcal_per_mol": 0.28}
{"conformer": "4", "shape": "C1-C2-O3-C4 -70°; C2-O3-C4-C5 109°; C5-C7-P8-C9 164°; C11-C12-C13-O14 -4°; C11-C12-C15-O16 -164°", "energy_above_the_lowest_kcal_per_mol": 0.49}
{"conformer": "5", "shape": "C1-C2-O3-C4 -80°; C2-O3-C4-C5 150°; C5-C7-P8-C9 61°; C11-C12-C13-O14 -140°; C11-C12-C15-O16 -141°", "energy_above_the_lowest_kcal_per_mol": 0.72}

**CCO[C@H]1[C@H](Cl)[C@H](P(C)C)C[C@@]1(C=O)C(=O)OC**

{"conformer": "1", "shape": "C1-C2-O3-C4 85°; C2-O3-C4-C5 93°; C5-C7-P8-C9 166°; C11-C12-C13-O14 25°; C11-C12-C15-O16 4°", "energy_above_the_lowest_kcal_per_mol": 0.00}
{"conformer": "2", "shape": "C1-C2-O3-C4 177°; C2-O3-C4-C5 149°; C5-C7-P8-C9 -167°; C11-C12-C13-O14 -120°; C11-C12-C15-O16 28°", "energy_above_the_lowest_kcal_per_mol": 0.65}
{"conformer": "3", "shape": "C1-C2-O3-C4 -72°; C2-O3-C4-C5 117°; C5-C7-P8-C9 162°; C11-C12-C13-O14 14°; C11-C12-C15-O16 -177°", "energy_above_the_lowest_kcal_per_mol": 0.94}
{"conformer": "4", "shape": "C1-C2-O3-C4 -70°; C2-O3-C4-C5 112°; C5-C7-P8-C9 -96°; C11-C12-C13-O14 -124°; C11-C12-C15-O16 13°", "energy_above_the_lowest_kcal_per_mol": 0.98}
{"conformer": "5", "shape": "C1-C2-O3-C4 173°; C2-O3-C4-C5 73°; C5-C7-P8-C9 78°; C11-C12-C13-O14 8°; C11-C12-C15-O16 47°", "energy_above_the_lowest_kcal_per_mol": 1.37}

**CCO[C@H]1[C@H](Cl)[C@@H](P(C)C)C[C@@]1(C=O)C(=O)OC**

{"conformer": "1", "shape": "C1-C2-O3-C4 -179°; C2-O3-C4-C5 86°; C5-C7-P8-C9 -174°; C11-C12-C13-O14 8°; C11-C12-C15-O16 177°", "energy_above_the_lowest_kcal_per_mol": 0.00}
{"conformer": "2", "shape": "C1-C2-O3-C4 -178°; C2-O3-C4-C5 159°; C5-C7-P8-C9 32°; C11-C12-C13-O14 -91°; C11-C12-C15-O16 -141°", "energy_above_the_lowest_kcal_per_mol": 0.06}
{"conformer": "3", "shape": "C1-C2-O3-C4 -77°; C2-O3-C4-C5 154°; C5-C7-P8-C9 176°; C11-C12-C13-O14 -100°; C11-C12-C15-O16 -140°", "energy_above_the_lowest_kcal_per_mol": 0.10}
{"conformer": "4", "shape": "C1-C2-O3-C4 175°; C2-O3-C4-C5 74°; C5-C7-P8-C9 -82°; C11-C12-C13-O14 10°; C11-C12-C15-O16 8°", "energy_above_the_lowest_kcal_per_mol": 0.30}
{"conformer": "5", "shape": "C1-C2-O3-C4 179°; C2-O3-C4-C5 79°; C5-C7-P8-C9 -52°; C11-C12-C13-O14 -105°; C11-C12-C15-O16 8°", "energy_above_the_lowest_kcal_per_mol": 1.69}